# Enthalpies of homolysis (calculated, gas phase, 298.15 K, machine-learned potential, ±2 kJ/mol)

## Cc1ccc(CC(=O)C(O)CC(=O)O)cc1

| bond | radicals formed | enthalpy of homolysis (kJ/mol) |
| --- | --- | --- |
| C-C | [CH3] + O=C(O)CC(O)C(=O)Cc1cc[c]cc1 | 433 |
| C-C | Cc1cc[c]cc1 + [CH2]C(=O)C(O)CC(=O)O | 406 |
| C-C | [CH2]c1ccc(C)cc1 + O=[C]C(O)CC(=O)O | 309 |
| C-C | Cc1ccc(C[C]=O)cc1 + O=C(O)C[CH]O | 337 |
| C-O | Cc1ccc(CC(=O)[CH]CC(=O)O)cc1 + [OH] | 374 |
| C-C | Cc1ccc(CC(=O)[CH]O)cc1 + [CH2]C(=O)O | 288 |
| C-C | [CH2]C(O)C(=O)Cc1ccc(C)cc1 + O=[C]O | 391 |
| C-O | Cc1ccc(CC(=O)C(O)C[C]=O)cc1 + [OH] | 462 |
| C-H | [CH2]c1ccc(CC(=O)C(O)CC(=O)O)cc1 + [H] | 374 |
| C-H | Cc1[c]cc(CC(=O)C(O)CC(=O)O)cc1 + [H] | 471 |
| C-H | Cc1c[c]c(CC(=O)C(O)CC(=O)O)cc1 + [H] | 470 |
| C-H | Cc1ccc([CH]C(=O)C(O)CC(=O)O)cc1 + [H] | 358 |
| C-H | Cc1ccc(CC(=O)[C](O)CC(=O)O)cc1 + [H] | 336 |
| O-H | Cc1ccc(CC(=O)C([O])CC(=O)O)cc1 + [H] | 443 |
| C-H | Cc1ccc(CC(=O)C(O)[CH]C(=O)O)cc1 + [H] | 395 |
| O-H | Cc1ccc(CC(=O)C(O)CC([O])=O)cc1 + [H] | 462 |

## C(=Cc1ccncc1)c1ccccc1

| bond | radicals formed | enthalpy of homolysis (kJ/mol) |
| --- | --- | --- |
| C-C | [CH]=Cc1ccccc1 + [c]1ccncc1 | 488 |
| C-C | [CH]=Cc1ccncc1 + [c]1ccccc1 | 490 |
| C-H | [C](=Cc1ccncc1)c1ccccc1 + [H] | 434 |
| C-H | [C](=Cc1ccccc1)c1ccncc1 + [H] | 437 |
| C-H | [c]1cnccc1C=Cc1ccccc1 + [H] | 470 |
| C-H | [c]1cc(C=Cc2ccccc2)ccn1 + [H] | 449 |
| C-H | [c]1ccccc1C=Cc1ccncc1 + [H] | 468 |
| C-H | [c]1cccc(C=Cc2ccncc2)c1 + [H] | 471 |
| C-H | [c]1ccc(C=Cc2ccncc2)cc1 + [H] | 473 |

## OCCOCS

| bond | radicals formed | enthalpy of homolysis (kJ/mol) |
| --- | --- | --- |
| C-O | [OH] + [CH2]COCS | 402 |
| C-C | [CH2]O + [CH2]OCS | 360 |
| C-O | [CH2]CO + [O]CS | 366 |
| C-O | [O]CCO + [CH2]S | 338 |
| C-S | [CH2]OCCO + [SH] | 304 |
| O-H | [O]CCOCS + [H] | 449 |
| C-H | O[CH]COCS + [H] | 399 |
| C-H | OC[CH]OCS + [H] | 407 |
| C-H | OCCO[CH]S + [H] | 395 |
| S-H | OCCOC[S] + [H] | 365 |

## COC(=O)c1cnccc1F

| bond | radicals formed | enthalpy of homolysis (kJ/mol) |
| --- | --- | --- |
| C-O | [CH3] + [O]C(=O)c1cnccc1F | 370 |
| C-O | C[O] + O=[C]c1cnccc1F | 417 |
| C-C | CO[C]=O + Fc1[c]cncc1 | 445 |
| C-F | COC(=O)c1[c]ccnc1 + [F] | 518 |
| C-H | [CH2]OC(=O)c1cnccc1F + [H] | 416 |
| C-H | COC(=O)c1[c]nccc1F + [H] | 455 |
| C-H | COC(=O)c1cn[c]cc1F + [H] | 453 |
| C-H | COC(=O)c1cnc[c]c1F + [H] | 485 |

## NS(=O)(=O)c1ccc(OC(F)(F)F)c(CO)c1

| bond | radicals formed | enthalpy of homolysis (kJ/mol) |
| --- | --- | --- |
| N-S | [NH2] + O=[S](=O)c1ccc(OC(F)(F)F)c(CO)c1 | 321 |
| C-S | N[S](=O)=O + OCc1c[c]ccc1OC(F)(F)F | 353 |
| C-O | NS(=O)(=O)c1cc[c]c(CO)c1 + [O]C(F)(F)F | 460 |
| C-O | NS(=O)(=O)c1ccc([O])c(CO)c1 + F[C](F)F | 334 |
| C-F | NS(=O)(=O)c1ccc(O[C](F)F)c(CO)c1 + [F] | 530 |
| C-C | NS(=O)(=O)c1c[c]c(OC(F)(F)F)cc1 + [CH2]O | 422 |
| C-O | [CH2]c1cc(S(N)(=O)=O)ccc1OC(F)(F)F + [OH] | 341 |
| N-H | [NH]S(=O)(=O)c1ccc(OC(F)(F)F)c(CO)c1 + [H] | 444 |
| C-H | NS(=O)(=O)c1[c]cc(OC(F)(F)F)c(CO)c1 + [H] | 482 |
| C-H | NS(=O)(=O)c1c[c]c(OC(F)(F)F)c(CO)c1 + [H] | 478 |
| C-H | NS(=O)(=O)c1ccc(OC(F)(F)F)c([CH]O)c1 + [H] | 347 |
| O-H | NS(=O)(=O)c1ccc(OC(F)(F)F)c(C[O])c1 + [H] | 440 |
| C-H | NS(=O)(=O)c1[c]c(CO)c(OC(F)(F)F)cc1 + [H] | 481 |

## COC(=O)C[Si](C)(C)c1cc(Br)c2scnc2c1

| bond | radicals formed | enthalpy of homolysis (kJ/mol) |
| --- | --- | --- |
| C-O | [CH3] + C[Si](C)(CC([O])=O)c1cc(Br)c2scnc2c1 | 366 |
| C-O | C[O] + C[Si](C)(C[C]=O)c1cc(Br)c2scnc2c1 | 421 |
| C-C | CO[C]=O + [CH2][Si](C)(C)c1cc(Br)c2scnc2c1 | 398 |
| C-Si | [CH2]C(=O)OC + C[Si](C)c1cc(Br)c2scnc2c1 | 374 |
| C-Si | COC(=O)C[Si](C)c1cc(Br)c2scnc2c1 + [CH3] | 385 |
| C-Si | COC(=O)C[Si](C)C + Brc1c[c]cc2ncsc12 | 443 |
| C-Br | COC(=O)C[Si](C)(C)c1c[c]c2scnc2c1 + [Br] | 345 |
| C-H | [CH2]OC(=O)C[Si](C)(C)c1cc(Br)c2scnc2c1 + [H] | 417 |
| C-H | COC(=O)[CH][Si](C)(C)c1cc(Br)c2scnc2c1 + [H] | 405 |
| C-H | [CH2][Si](C)(CC(=O)OC)c1cc(Br)c2scnc2c1 + [H] | 423 |
| C-H | COC(=O)C[Si](C)(C)c1[c]c(Br)c2scnc2c1 + [H] | 470 |
| C-H | COC(=O)C[Si](C)(C)c1cc(Br)c2s[c]nc2c1 + [H] | 463 |
| C-H | COC(=O)C[Si](C)(C)c1[c]c2ncsc2c(Br)c1 + [H] | 471 |

## CC(=O)CCCCCCN

| bond | radicals formed | enthalpy of homolysis (kJ/mol) |
| --- | --- | --- |
| C-C | [CH3] + NCCCCCC[C]=O | 352 |
| C-C | C[C]=O + [CH2]CCCCCN | 351 |
| C-C | [CH2]C(C)=O + [CH2]CCCCN | 350 |
| C-C | [CH2]CC(C)=O + [CH2]CCCN | 372 |
| C-C | [CH2]CCC(C)=O + [CH2]CCN | 371 |
| C-C | [CH2]CCCC(C)=O + [CH2]CN | 371 |
| C-C | [CH2]CCCCC(C)=O + [CH2]N | 341 |
| C-N | [CH2]CCCCCC(C)=O + [NH2] | 356 |
| C-H | [CH2]C(=O)CCCCCCN + [H] | 403 |
| C-H | CC(=O)[CH]CCCCCN + [H] | 384 |
| C-H | CC(=O)C[CH]CCCCN + [H] | 413 |
| C-H | CC(=O)CC[CH]CCCN + [H] | 415 |
| C-H | CC(=O)CCC[CH]CCN + [H] | 411 |
| C-H | CC(=O)CCCC[CH]CN + [H] | 415 |
| C-H | CC(=O)CCCCC[CH]N + [H] | 384 |
| N-H | CC(=O)CCCCCC[NH] + [H] | 417 |

## C=CCCC(=C=O)C(F)F

| bond | radicals formed | enthalpy of homolysis (kJ/mol) |
| --- | --- | --- |
| C-C | [CH]=C + [CH2]CC(=C=O)C(F)F | 423 |
| C-C | [CH2]C=C + [CH2]C(=C=O)C(F)F | 277 |
| C-C | [CH2]CC=C + O=C=[C]C(F)F | 404 |
| C-C | C=CCC[C]=C=O + F[CH]F | 393 |
| C-F | C=CCCC(=C=O)[CH]F + [F] | 475 |
| C-H | [CH]=CCCC(=C=O)C(F)F + [H] | 466 |
| C-H | C=[C]CCC(=C=O)C(F)F + [H] | 451 |
| C-H | C=C[CH]CC(=C=O)C(F)F + [H] | 359 |
| C-H | C=CC[CH]C(=C=O)C(F)F + [H] | 384 |
| C-H | C=CCCC(=C=O)[C](F)F + [H] | 411 |